Computed geometry (isolated molecules, Å, at the energy minimum)

21
C4H12NO2PSi
C 2.0980 1.4484 1.1573
H 2.9206 -1.0874 0.0400
H 3.1217 -0.0503 -1.3886
H -2.5678 1.8876 -1.9347
H -2.8004 -1.2510 1.3713
H -1.1210 1.1192 -1.3404
H 2.5800 0.7463 1.8392
C 2.3980 -0.5847 -0.7750
C -2.9008 0.1532 -0.9256
P 1.1390 0.5848 -0.1450
O -4.1254 0.1517 -1.0168
O -0.5801 -1.4474 0.1264
H -2.6602 -2.5449 -0.6980
C 0.1910 -0.5746 0.9381
H -0.4374 0.0095 1.6206
N -2.1232 1.1253 -1.4501
H 2.8656 2.0625 0.6887
Si -2.2178 -1.3464 0.0201
H 1.4422 2.1069 1.7251
H 0.8721 -1.1776 1.5440
H 1.9060 -1.3311 -1.3965
SMILES: CP(C)CO[SiH2]C(N)=O

25
C11H12O2
H -1.1760 -1.4209 2.3829
C -0.5603 -0.5743 2.1184
C -0.4970 -1.8869 -1.0555
O 0.6589 -1.2809 -0.6746
H 2.5017 2.4314 -2.4502
C 1.7897 2.0129 -1.7540
H 2.2126 -0.0379 -2.2854
H -0.4682 -3.5040 0.3082
C 0.7181 0.1074 -0.7746
H -1.9889 0.0684 0.5711
H -1.2664 -3.8538 -1.2409
H -0.3436 1.5439 2.7335
H 0.5044 -0.7381 2.1920
C 0.1189 2.2923 -0.0456
C -1.0717 0.8034 2.4379
H -2.0346 0.8899 2.9168
H -0.4720 2.9361 0.5919
C -0.0550 0.9125 0.0613
H 0.5143 -3.7651 -1.1263
C 1.6338 0.6350 -1.6696
C -0.4271 -3.3552 -0.7699
C -1.0369 0.3294 1.0138
C 1.0283 2.8433 -0.9405
O -1.4264 -1.3050 -1.5401
H 1.1435 3.9160 -1.0006
SMILES: CC(=O)Oc1ccccc1C1CC1

41
C11H19BClF3N2O4
H -1.0558 -3.1976 3.2039
C -0.0515 -3.2905 2.7953
H 1.6154 -1.6388 -2.8908
C 0.5656 -1.6574 -1.0197
O 0.8530 0.7311 0.5754
C -0.5198 -0.9267 -0.2285
H -0.0931 -1.2386 -3.0315
F 0.3846 0.9003 -4.5096
F 1.7522 2.2781 -3.5744
H -0.9370 0.9758 -2.2748
N 0.2994 -0.0263 3.4933
O 0.0506 -2.6340 1.5308
C 1.4249 0.9795 -3.6693
C -0.0434 1.1246 -1.6683
H 0.1836 -4.3367 2.6312
O -1.3714 -0.8264 2.2022
H 0.6611 0.3543 2.6306
C 0.7969 -1.1004 -2.4149
H 0.5646 2.7537 0.9146
H -1.9183 2.8911 -1.0221
H -2.9011 1.4243 -1.1824
C 1.3675 2.0498 0.6979
H 2.0754 2.0327 1.5234
C 1.1184 0.3854 -2.3178
H 0.1465 2.1963 -1.6312
H -3.1099 2.5003 0.2013
H 1.8975 2.3571 -0.2054
C -2.3748 2.0692 -0.4744
N -1.3892 1.3771 0.3449
F 2.4554 0.3613 -4.2596
Cl -2.1327 -1.3139 -0.9680
H -1.8429 0.8325 1.0618
H 0.5966 0.3759 4.3633
O -1.6644 -0.7200 4.4307
H 0.3087 -2.7140 -1.0643
B -0.6012 -1.4933 1.2614
H 1.4881 -1.5793 -0.4415
H 2.0258 0.5220 -1.7245
H 0.6652 -2.8594 3.4908
C -0.9618 -0.5361 3.4784
C -0.3289 0.6169 -0.2583
SMILES: CN[C@]1(OC)C[C@H](C(F)(F)F)CC[C@@]1(Cl)B(OC)OC(N)=O

41
C11H19BClF3N2O4
H 2.3281 -2.7735 -1.0603
C 0.6251 -0.4327 0.4964
H 1.8716 -1.0172 2.1454
O -2.0093 -1.2970 -3.1231
H 2.8675 -2.1114 0.4896
H -0.8032 -2.3962 -0.7441
C -1.3488 -1.8531 0.0312
C 0.0714 0.8599 -0.1574
F 2.1749 -0.0515 4.4598
H 1.0984 2.6720 1.7712
N -0.4867 -1.2029 1.0094
Cl 1.4733 1.8243 -0.8229
C -0.6217 1.7229 0.8959
H -1.9983 -2.5491 0.5575
C -0.9216 -0.8320 -3.3666
H -0.4854 -1.8786 -5.0342
N -0.1891 -1.1007 -4.4769
C 0.2653 2.0452 2.0910
H -1.9979 -1.1291 -0.4590
O -1.9820 1.3475 -1.5094
O 1.3546 -1.1011 -0.5266
H 1.3182 -2.9798 0.3773
H -0.1454 -1.8778 1.6789
H -1.5065 1.1761 1.2255
C 1.9966 -2.2965 -0.1419
F 1.1037 1.7804 4.8274
C -2.7817 1.5039 -2.6784
H 0.7790 -0.8407 -4.4809
B -0.8116 0.6946 -1.4794
F 2.8038 1.7740 3.5049
H -3.3082 2.4480 -2.5770
C 0.8074 0.7664 2.7186
H -0.9645 2.6419 0.4257
H -3.4867 0.6820 -2.7530
H 2.4074 0.4345 1.3042
O -0.2628 0.0330 -2.5723
H -2.1641 1.5289 -3.5750
H -0.3066 2.6090 2.8272
H -0.0199 0.1956 3.1437
C 1.5308 -0.0906 1.6818
C 1.7250 1.0713 3.8755
SMILES: CN[C@]1(OC)C[C@@H](C(F)(F)F)CC[C@]1(Cl)B(OC)OC(N)=O

17
C6H5BrN2O2S
H -1.2721 -3.4458 1.6130
O 1.1633 2.5317 0.5676
C 1.9823 0.1096 1.1073
C -0.9593 -0.5141 -0.5919
H 2.5777 0.4162 1.9649
S 0.6570 1.2623 1.0032
C -0.2726 0.6679 -0.3598
H 2.5668 0.1550 0.1932
C -1.1729 -2.6020 0.9760
H -0.0428 2.3595 -1.5827
O -0.1282 1.1506 2.1881
Br -2.5190 -1.5343 -2.8443
C -1.0799 -1.6385 0.2562
N -1.1605 0.8533 -2.4078
H 1.5608 -0.8801 1.2679
N -0.4153 1.4322 -1.4591
C -1.4853 -0.3236 -1.8919
SMILES: C#Cc1c(Br)n[nH]c1S(C)(=O)=O

18
C4H8N2O4
H 2.3519 -1.0709 -1.4529
H -2.5074 1.2417 0.9624
H -1.9458 1.9613 2.3386
O 0.4503 -0.9766 0.4124
H 1.1354 -2.7926 -0.1057
O 1.0782 2.0633 -0.0467
O -1.3193 -0.1210 -0.6975
O -0.5044 3.3007 0.7783
H 0.1543 0.7657 2.0707
N 0.0560 2.2385 0.5941
H -0.3837 -2.3342 -0.9061
H 1.5441 -2.2357 -2.5104
C -0.5515 0.9782 1.2727
H 0.8385 -0.6361 -2.2611
N -1.8637 1.1552 1.7374
C 1.3841 -1.4441 -1.7800
C -0.5213 -0.1022 0.2029
C 0.6042 -1.9912 -0.6092
SMILES: CCOC(=O)[C@H](N)[N+](=O)[O-]